# Conformers, calculated (gas phase, atoms numbered as in the SMILES, hydrogens last, ±0.4 kJ/mol)

## C=C(C)[C@@H]1CC[C@H](N(C)C)CC1

conformer	shape	energy above the lowest (kJ/mol)
1	C1-C2-C4-C5 -9°; C6-C7-N8-C9 -73°; C2 on C4 axial; N8 on C7 equatorial	0.0
2	C1-C2-C4-C5 -9°; C6-C7-N8-C9 180°; C2 on C4 axial; N8 on C7 equatorial	0.8
3	C1-C2-C4-C5 -138°; C6-C7-N8-C9 -73°; C2 on C4 axial; N8 on C7 equatorial	11.0
4	C1-C2-C4-C5 115°; C6-C7-N8-C9 -52°; C2 on C4 equatorial; N8 on C7 axial	13.9
5	C1-C2-C4-C5 9°; C6-C7-N8-C9 58°	15.5

## C=C(C)[C@@H]1CC[C@@H](N(C)C)CC1

conformer	shape	energy above the lowest (kJ/mol)
1	C1-C2-C4-C5 -118°; C6-C7-N8-C9 -161°; C2 on C4 equatorial; N8 on C7 equatorial	0.0
2	C1-C2-C4-C5 16°; C6-C7-N8-C9 -58°; C2 on C4 equatorial; N8 on C7 equatorial	0.6
3	C1-C2-C4-C5 109°; C6-C7-N8-C9 -162°; C2 on C4 equatorial; N8 on C7 equatorial	0.7
4	C1-C2-C4-C5 114°; C6-C7-N8-C9 -49°	23.6
5	C1-C2-C4-C5 -110°; C6-C7-N8-C9 -160°	24.8

## C=C(C)[C@@H]1CC[C@H](NC(C)=O)CC1

conformer	shape	energy above the lowest (kJ/mol)
1	C1-C2-C4-C5 -121°; C6-C7-N8-C9 80°; C7-N8-C9-C10 178°; C2 on C4 equatorial; N8 on C7 axial	0.0
2	C1-C2-C4-C5 12°; C6-C7-N8-C9 161°; C7-N8-C9-C10 178°; C2 on C4 equatorial; N8 on C7 axial	0.2
3	C1-C2-C4-C5 16°; C6-C7-N8-C9 80°; C7-N8-C9-C10 179°; C2 on C4 equatorial; N8 on C7 axial	0.3
4	C1-C2-C4-C5 8°; C6-C7-N8-C9 157°; C7-N8-C9-C10 -180°	20.7
5	C1-C2-C4-C5 -126°; C6-C7-N8-C9 161°; C7-N8-C9-C10 179°	22.3

## C=C(C)[C@@H]1CC[C@@H](NC(C)=O)CC1

conformer	shape	energy above the lowest (kJ/mol)
1	C1-C2-C4-C5 -119°; C6-C7-N8-C9 -82°; C7-N8-C9-C10 178°; C2 on C4 equatorial; N8 on C7 equatorial	0.0
2	C1-C2-C4-C5 -119°; C6-C7-N8-C9 64°; C7-N8-C9-C10 177°; C2 on C4 equatorial; N8 on C7 equatorial	7.7
3	C1-C2-C4-C5 -118°; C6-C7-N8-C9 -152°; C7-N8-C9-C10 13°; C2 on C4 equatorial; N8 on C7 equatorial	10.7
4	C1-C2-C4-C5 -10°; C6-C7-N8-C9 -77°; C7-N8-C9-C10 179°; C2 on C4 axial; N8 on C7 axial	11.2
5	C1-C2-C4-C5 15°; C6-C7-N8-C9 -87°; C7-N8-C9-C10 -11°; C2 on C4 equatorial; N8 on C7 equatorial	11.3